**Calculated conformers (gas phase, atoms numbered as in the SMILES, hydrogens last, from a machine-learned potential, ±0.1 kcal/mol)**

O=C(O)c1ncc(/C=N\O)nn1

conformer,shape,energy above the lowest (kcal/mol)
1,O1-C2-O3-H13 180°; O1-C2-C4-N5 0°; C6-C7-C8-N9 0°; C8-N9-O10-H16 180°; hydrogen bond O3-H···N12 2.00 Å,0.00
2,O1-C2-O3-H13 180°; O1-C2-C4-N5 -180°; C6-C7-C8-N9 0°; C8-N9-O10-H16 -180°; hydrogen bond O3-H···N5 2.01 Å,1.40
3,O1-C2-O3-H13 0°; O1-C2-C4-N5 5°; C6-C7-C8-N9 0°; C8-N9-O10-H16 -180°,2.28
4,O1-C2-O3-H13 0°; O1-C2-C4-N5 171°; C6-C7-C8-N9 -1°; C8-N9-O10-H16 180°,2.64
5,O1-C2-O3-H13 0°; O1-C2-C4-N5 5°; C6-C7-C8-N9 -180°; C8-N9-O10-H16 0°; hydrogen bond O10-H···N11 1.77 Å,3.49

C#C[C@H](C=C)O/C=C\c1ccc(C(F)(F)F)cc1

conformer,shape,energy above the lowest (kcal/mol)
1,C2-C3-C4-C5 1°; C2-C3-O6-C7 61°; C3-O6-C7-C8 168°; C7-C8-C9-C10 -175°; C11-C12-C13-F14 -151°,0.00
2,C2-C3-C4-C5 5°; C2-C3-O6-C7 -68°; C3-O6-C7-C8 179°; C7-C8-C9-C10 177°; C11-C12-C13-F14 13°,0.15
3,C2-C3-C4-C5 4°; C2-C3-O6-C7 -67°; C3-O6-C7-C8 -175°; C7-C8-C9-C10 176°; C11-C12-C13-F14 -167°,0.19
4,C2-C3-C4-C5 121°; C2-C3-O6-C7 -168°; C3-O6-C7-C8 -176°; C7-C8-C9-C10 -3°; C11-C12-C13-F14 -111°,0.65
5,C2-C3-C4-C5 -129°; C2-C3-O6-C7 -70°; C3-O6-C7-C8 180°; C7-C8-C9-C10 168°; C11-C12-C13-F14 51°,0.69

Cc1ccc([C@H]2CC[C@H]2C(=O)O)cc1

conformer,shape,energy above the lowest (kcal/mol)
1,C4-C5-C6-C7 -31°; C8-C9-C10-O11 15°; C9-C10-O12-H26 -175°,0.00
2,C4-C5-C6-C7 -30°; C8-C9-C10-O11 1°; C9-C10-O12-H26 -176°,0.84
3,C4-C5-C6-C7 -157°; C8-C9-C10-O11 -145°; C9-C10-O12-H26 177°,1.15
4,C4-C5-C6-C7 -12°; C8-C9-C10-O11 -173°; C9-C10-O12-H26 176°,1.86
5,C4-C5-C6-C7 151°; C8-C9-C10-O11 -2°; C9-C10-O12-H26 -10°,4.04

Cc1ccc([C@H]2CC[C@@H]2C(=O)O)cc1

conformer,shape,energy above the lowest (kcal/mol)
1,C4-C5-C6-C7 -171°; C8-C9-C10-O11 -102°; C9-C10-O12-H26 -178°,0.00
2,C4-C5-C6-C7 46°; C8-C9-C10-O11 -32°; C9-C10-O12-H26 178°,0.03
3,C4-C5-C6-C7 -137°; C8-C9-C10-O11 -40°; C9-C10-O12-H26 179°,0.05
4,C4-C5-C6-C7 -31°; C8-C9-C10-O11 -87°; C9-C10-O12-H26 -177°,1.88
5,C4-C5-C6-C7 -29°; C8-C9-C10-O11 -52°; C9-C10-O12-H26 -180°,2.16

OB(O)[C@H]1CC[C@@H]1C(F)(F)F

conformer,shape,energy above the lowest (kcal/mol)
1,H12-O1-B2-O3 0°; O1-B2-O3-H13 -178°; O1-B2-C4-C5 -66°; C6-C7-C8-F9 -170°,0.00
2,H12-O1-B2-O3 0°; O1-B2-O3-H13 -179°; O1-B2-C4-C5 -84°; C6-C7-C8-F9 -169°,0.40
3,H12-O1-B2-O3 0°; O1-B2-O3-H13 1°; O1-B2-C4-C5 -83°; C6-C7-C8-F9 -49°,3.14
4,H12-O1-B2-O3 -180°; O1-B2-O3-H13 179°; O1-B2-C4-C5 80°; C6-C7-C8-F9 71°,4.09

O=C(c1cncnc1)c1ccncc1C[C@H]1CSC[C@H]1[N+](=O)[O-]

conformer,shape,energy above the lowest (kcal/mol)
1,O1-C2-C3-C4 156°; O1-C2-C9-C10 135°; C13-C14-C15-C16 -90°; C14-C15-C16-C17 72°; C19-C20-N21-O22 -143°,0.00
2,O1-C2-C3-C4 -156°; O1-C2-C9-C10 -135°; C13-C14-C15-C16 -53°; C14-C15-C16-C17 175°; C19-C20-N21-O22 39°,0.18
3,O1-C2-C3-C4 13°; O1-C2-C9-C10 65°; C13-C14-C15-C16 -104°; C14-C15-C16-C17 70°; C19-C20-N21-O22 178°,0.53
4,O1-C2-C3-C4 -174°; O1-C2-C9-C10 -116°; C13-C14-C15-C16 -100°; C14-C15-C16-C17 80°; C19-C20-N21-O22 -178°,1.22